## Torsional profiles (computed, gas phase, the rest relaxed at each angle, atoms numbered as in the SMILES, hydrogens last, from a machine-learned potential, ±0.004 eV)

### c1csc(-c2cc(C3CCC3)[nH]n2)c1

S3-C4-C5-C6 angle (degrees)	torsional energy (eV)
-150	0.020
-120	0.093
-90	0.154
-60	0.099
-30	0.032
0	0.017
30	0.032
60	0.099
90	0.154
120	0.093
150	0.020
180	0.000

### C=NCF

C1-N2-C3-F4 angle (degrees)	torsional energy (eV)
-150	0.162
-120	0.164
-90	0.215
-60	0.224
-30	0.083
0	0.000
30	0.083
60	0.224
90	0.215
120	0.164
150	0.162
180	0.184

### CS[C@@H]1CCOC1=O

C1-S2-C3-C4 angle (degrees)	torsional energy (eV)
-150	0.100
-120	0.181
-90	0.136
-60	0.132
-30	0.205
0	0.268
30	0.208
60	0.127
90	0.125
120	0.112
150	0.043
180	0.000

### COC[N+](=O)[O-]

O2-C3-N4-O5 angle (degrees)	torsional energy (eV)
-150	0.029
-120	0.075
-90	0.092
-60	0.076
-30	0.025
0	0.000
30	0.025
60	0.076
90	0.092
120	0.075
150	0.029
180	0.000

### CBOc1ccccc1

C1-B2-O3-C4 angle (degrees)	torsional energy (eV)
-150	0.087
-120	0.332
-90	0.514
-60	0.335
-30	0.115
0	0.039
30	0.115
60	0.335
90	0.514
120	0.332
150	0.087
180	0.000